Isomers (computed, gas phase, 298.15 K, from a machine-learned potential, ±1.2 kJ/mol)

**C13H18BrN3O2S**

| isomer | ΔH relative to the lowest isomer listed (kJ/mol) |
| --- | --- |
| CS[C@H]1Cc2c(C(C)=O)cnc(CN)c2[C@@](Br)(CN)O1 | 0 |
| CS[C@H]1Cc2c(C(C)=O)cnc(CN)c2[C@](Br)(CN)O1 | 23 |

**C16H25N3S**

| isomer | ΔH relative to the lowest isomer listed (kJ/mol) |
| --- | --- |
| CC(C)(C)[C@H]1c2ccccc2S[C@@H]1CNC1CNNC1 | 0 |
| CC(C)(C)[C@H]1c2ccccc2S[C@H]1CNC1CNNC1 | 20 |

**C12H11F3O2**

| isomer | ΔH relative to the lowest isomer listed (kJ/mol) |
| --- | --- |
| COc1ccc(CC(=O)/C=C/C(F)(F)F)cc1 | 0 |
| COc1ccc(CC(=O)/C=C\C(F)(F)F)cc1 | 20 |

**C13H18O2**

| isomer | ΔH relative to the lowest isomer listed (kJ/mol) |
| --- | --- |
| OC[C@H]1CCC[C@@H](Cc2ccccc2)O1 | 0 |
| OC[C@H]1CCC[C@H](Cc2ccccc2)O1 | 13 |

**C14H21BN2O3**

| isomer | ΔH relative to the lowest isomer listed (kJ/mol) |
| --- | --- |
| CN(C)[C@]1(B(O)O)CCC[C@@H]1C(=O)Nc1ccccc1 | 0 |
| CN(C)[C@]1(B(O)O)CCC[C@H]1C(=O)Nc1ccccc1 | 18 |

**C5H9NO**

| isomer | ΔH relative to the lowest isomer listed (kJ/mol) |
| --- | --- |
| C/C=C(\C)C(N)=O | 0 |
| C/C=C(/C)C(N)=O | 6 |

**C14H22N4O4**

| isomer | ΔH relative to the lowest isomer listed (kJ/mol) |
| --- | --- |
| CC[C@H]1Cc2c(ncnc2[C@](CN)(CO)OC)[C@H]([N+](=O)[O-])C1 | 0 |
| CC[C@H]1Cc2c(ncnc2[C@@](CN)(CO)OC)[C@H]([N+](=O)[O-])C1 | 10 |
| CC[C@H]1Cc2c(ncnc2[C@](CN)(CO)OC)[C@@H]([N+](=O)[O-])C1 | 10 |
| CC[C@H]1Cc2c(ncnc2[C@@](CN)(CO)OC)[C@@H]([N+](=O)[O-])C1 | 16 |

**C3H4ClNO3**

| isomer | ΔH relative to the lowest isomer listed (kJ/mol) |
| --- | --- |
| O=C(CO)O/N=C\Cl | 0 |
| O=C(CO)O/N=C/Cl | 6 |